Bond dissociation enthalpies (computed, gas phase, 298.15 K, some bonds left out, ±1.9 kJ/mol)

C=CCSC=CN(C)C:

| bond | radicals formed | bond dissociation enthalpy (kJ/mol) |
| --- | --- | --- |
| C-C | [CH]=C + [CH2]SC=CN(C)C | 394.0 |
| C-S | [CH2]C=C + CN(C)C=C[S] | 188.9 |
| C-S | C=CC[S] + [CH]=CN(C)C | 369.9 |
| C-N | [CH]=CSCC=C + C[N]C | 403.1 |
| C-N | C=CCSC=C[N]C + [CH3] | 267.5 |
| C-H | [CH]=CCSC=CN(C)C + [H] | 466.7 |
| C-H | C=[C]CSC=CN(C)C + [H] | 455.7 |
| C-H | C=C[CH]SC=CN(C)C + [H] | 344.2 |
| C-H | C=CCS[C]=CN(C)C + [H] | 429.7 |
| C-H | C=CCSC=[C]N(C)C + [H] | 439.8 |
| C-H | [CH2]N(C)C=CSCC=C + [H] | 381.0 |

CC(=O)CC(S)N=O:

| bond | radicals formed | bond dissociation enthalpy (kJ/mol) |
| --- | --- | --- |
| C-C | [CH3] + O=[C]CC(S)N=O | 360.9 |
| C-C | C[C]=O + [CH2]C(S)N=O | 347.1 |
| C-C | [CH2]C(C)=O + O=N[CH]S | 224.4 |
| C-S | CC(=O)C[CH]N=O + [SH] | 186.4 |
| C-N | CC(=O)C[CH]S + [N]=O | 145.7 |
| C-H | [CH2]C(=O)CC(S)N=O + [H] | 404.4 |
| C-H | CC(=O)[CH]C(S)N=O + [H] | 397.5 |
| C-H | CC(=O)C[C](S)N=O + [H] | 294.2 |
| S-H | CC(=O)CC([S])N=O + [H] | 366.0 |

O=CCC#CCF:

| bond | radicals formed | bond dissociation enthalpy (kJ/mol) |
| --- | --- | --- |
| C-C | [CH]=O + [CH2]C#CCF | 296.6 |
| C-C | [CH2]C=O + [C]#CCF | 489.9 |
| C-C | [C]#CCC=O + [CH2]F | 516.4 |
| C-F | [CH2]C#CCC=O + [F] | 409.4 |
| C-H | O=[C]CC#CCF + [H] | 377.3 |
| C-H | O=C[CH]C#CCF + [H] | 347.1 |
| C-H | O=CCC#C[CH]F + [H] | 372.6 |

NC1SCCCC1O:

| bond | radicals formed | bond dissociation enthalpy (kJ/mol) |
| --- | --- | --- |
| C-N | [NH2] + OC1[CH]SCCC1 | 353.0 |
| C-O | NC1[CH]CCCS1 + [OH] | 409.2 |
| N-H | [NH]C1SCCCC1O + [H] | 423.0 |
| C-H | N[C]1SCCCC1O + [H] | 382.9 |
| C-H | NC1S[CH]CCC1O + [H] | 391.3 |
| C-H | NC1SC[CH]CC1O + [H] | 411.6 |
| C-H | NC1SCC[CH]C1O + [H] | 418.7 |
| C-H | NC1SCCC[C]1O + [H] | 394.7 |
| O-H | NC1SCCCC1[O] + [H] | 451.1 |

CS(=O)(=O)CNCS:

| bond | radicals formed | bond dissociation enthalpy (kJ/mol) |
| --- | --- | --- |
| C-S | [CH3] + O=[S](=O)CNCS | 286.7 |
| C-S | C[S](=O)=O + [CH2]NCS | 270.2 |
| C-N | [CH2]S(C)(=O)=O + [NH]CS | 362.8 |
| C-N | CS(=O)(=O)C[NH] + [CH2]S | 331.6 |
| C-S | [CH2]NCS(C)(=O)=O + [SH] | 285.1 |
| C-H | [CH2]S(=O)(=O)CNCS + [H] | 437.4 |
| C-H | CS(=O)(=O)[CH]NCS + [H] | 378.5 |
| N-H | CS(=O)(=O)C[N]CS + [H] | 404.8 |
| C-H | CS(=O)(=O)CN[CH]S + [H] | 382.6 |
| S-H | CS(=O)(=O)CNC[S] + [H] | 364.4 |

NC(O)C(=O)OCCO:

| bond | radicals formed | bond dissociation enthalpy (kJ/mol) |
| --- | --- | --- |
| C-N | [NH2] + O=C([CH]O)OCCO | 316.5 |
| C-O | N[CH]C(=O)OCCO + [OH] | 335.6 |
| C-C | N[CH]O + O=[C]OCCO | 371.0 |
| C-O | NC(O)[C]=O + [O]CCO | 425.6 |
| C-C | [CH2]OC(=O)C(N)O + [CH2]O | 368.4 |
| C-O | [CH2]COC(=O)C(N)O + [OH] | 400.9 |
| N-H | [NH]C(O)C(=O)OCCO + [H] | 428.9 |
| C-H | N[C](O)C(=O)OCCO + [H] | 329.3 |
| O-H | NC([O])C(=O)OCCO + [H] | 460.6 |
| C-H | NC(O)C(=O)O[CH]CO + [H] | 416.9 |
| C-H | NC(O)C(=O)OC[CH]O + [H] | 384.6 |
| O-H | NC(O)C(=O)OCC[O] + [H] | 448.6 |

[C-]#[N+]CC1CC1:

| bond | radicals formed | bond dissociation enthalpy (kJ/mol) |
| --- | --- | --- |
| C-C | [C-]#[N+][CH2] + [CH]1CC1 | 392.1 |
| C-H | [C-]#[N+][CH]C1CC1 + [H] | 377.1 |
| C-H | [C-]#[N+]C[C]1CC1 + [H] | 451.3 |
| C-H | [C-]#[N+]CC1[CH]C1 + [H] | 456.3 |